Conformers of C[S@](=O)/C=C(\O)C[SiH3], calculated (isolated molecules, atoms numbered as in the SMILES, hydrogens last, from a machine-learned potential, ±0.1 kcal/mol)

conformer	shape	ΔE (kcal/mol)
1	C1-S2-C4-C5 93°; C4-C5-O6-H13 10°; C4-C5-C7-Si8 118°; hydrogen bond O6-H···O3 1.67 Å	0.00
2	C1-S2-C4-C5 91°; C4-C5-O6-H13 11°; C4-C5-C7-Si8 114°; hydrogen bond O6-H···O3 1.67 Å	0.00
3	C1-S2-C4-C5 95°; C4-C5-O6-H13 10°; C4-C5-C7-Si8 -101°; hydrogen bond O6-H···O3 1.67 Å	0.09